# Deprotonation enthalpy by substituent (calculated, gas phase, 298.15 K, ±0.6 kcal/mol)

| substituent | molecule | product | deprotonation enthalpy (kcal/mol) |
| --- | --- | --- | --- |
| 4-cyanophenyl | N#Cc1ccc(CC(=O)C=[N+]=[N-])cc1 | N#Cc1ccc([CH-]C(=O)C=[N+]=[N-])cc1 | 333.6 |
| 4-chlorophenyl | [N-]=[N+]=CC(=O)Cc1ccc(Cl)cc1 | [N-]=[N+]=CC(=O)[CH-]c1ccc(Cl)cc1 | 342.2 |
| trimethylsilyl | C[Si](C)(C)CC(=O)C=[N+]=[N-] | C[Si](C)(C)[CH-]C(=O)C=[N+]=[N-] | 353.9 |
| bromo | [N-]=[N+]=CC(=O)CBr | [N-]=[N+]=CC(=O)[CH-]Br | 354.2 |
| propargyl | C#CCCC(=O)C=[N+]=[N-] | C#CC[CH-]C(=O)C=[N+]=[N-] | 359.1 |